Acidities, computed (isolated molecules, 298.15 K, ±0.5 kcal/mol):

CC(=O)C1CCN([N+](=O)[O-])C1:

ion formed,atom,deprotonation enthalpy (kcal/mol)
[CH2-]C(=O)C1CCN([N+](=O)[O-])C1,C,351.3
CC(=O)[C-]1CCN([N+](=O)[O-])C1,C,351.5

C=CCCC(C)S(C)(=O)=O:

ion formed,atom,deprotonation enthalpy (kcal/mol)
C=CCCC(C)S([CH2-])(=O)=O,C,366.1
C=CCC[C-](C)S(C)(=O)=O,C,368.6

CSc1cccc(C(=O)NCNC(C)=O)c1:

ion formed,atom,deprotonation enthalpy (kcal/mol)
CSc1cccc(C(=O)[N-]CNC(C)=O)c1,N,343.3
CSc1cccc(C(=O)NC[N-]C(C)=O)c1,N,347.1
[CH2-]C(=O)NCNC(=O)c1cccc(SC)c1,C,364.0

C#CC(N)C(=O)OCOC:

ion formed,atom,deprotonation enthalpy (kcal/mol)
C#C[C-](N)C(=O)OCOC,C,348.5
[C-]#CC(N)C(=O)OCOC,C,366.3
C#CC([NH-])C(=O)OCOC,N,375.8